# Tautomeric equilibria, computed (isolated molecules, 298.15 K, machine-learned potential, ±2 kJ/mol)

tautomer A: tautomer B; ΔH (A to B) (kJ/mol); ΔG (A to B) (kJ/mol)
N#CC1=NCC(=O)C=N1: N#Cc1ncc(O)cn1; -94.8; -91.8
N#CC1=NCC(=S)C=N1: N#Cc1ncc(S)cn1; -116.4; -117.0
N=C(O)c1cnc(Br)nc1: NC(=O)c1cnc(Br)nc1; -47.8; -49.3
N=C(O)c1cnc(C(N)=O)nc1: NC(=O)c1cnc(C(N)=O)nc1; -48.3; -49.8
N=C(O)c1ncc(C(N)=O)cn1: NC(=O)c1cnc(C(N)=O)nc1; -46.2; -49.3
N=C(O)c1cnc(C(=N)O)nc1: NC(=O)c1cnc(C(N)=O)nc1; -94.1; -98.7